**Reaction enthalpies from bond strengths, computed (isolated molecules, 298.15 K, bond dissociation enthalpies in kJ/mol, machine-learned potential, ±2 kJ/mol)**

Cc1cc(C(F)(F)F)ccc1[N+](=O)[O-] + S → Cc1cc(S)ccc1[N+](=O)[O-] + FC(F)F; broken C-C in Cc1cc(C(F)(F)F)ccc1[N+](=O)[O-] 457.8, S-H in S 380.5; formed C-S in Cc1cc(S)ccc1[N+](=O)[O-] 369.5, C-H in FC(F)F 446.1; ΔH 838.3 - 815.6 = 22.7 kJ/mol

CC#Cc1ccc(CC#N)o1 + C → Cc1ccc(CC#N)o1 + C#CC; broken C-C in CC#Cc1ccc(CC#N)o1 617.1, C-H in C 438.0; formed C-C in Cc1ccc(CC#N)o1 472.7, C-H in C#CC 558.1; ΔH 1055.1 - 1030.8 = 24.3 kJ/mol

C=CC1CCN(F)C1 + OO → C=CO + OC1CCN(F)C1; broken C-C in C=CC1CCN(F)C1 411.5, O-O in OO 209.5; formed C-O in C=CO 458.8, C-O in OC1CCN(F)C1 389.1; ΔH 621.0 - 847.9 = -226.9 kJ/mol